Effects of one substituent, computed (isolated molecules, 298.15 K, from a machine-learned potential, ±0.5 kcal/mol):

Bond dissociation enthalpy

{"substituent": "carbamoyl", "molecule": "CC(=O)Oc1ccc(C(N)=O)cc1", "product": "CC(=O)Oc1c[c]c(C(N)=O)cc1 + [H]", "bond_dissociation_enthalpy_kcal_per_mol": 111.0}
{"substituent": "methoxy", "molecule": "COc1ccc(OC(C)=O)cc1", "product": "COc1[c]cc(OC(C)=O)cc1 + [H]", "bond_dissociation_enthalpy_kcal_per_mol": 112.7}
{"substituent": "phenyl", "molecule": "CC(=O)Oc1ccc(-c2ccccc2)cc1", "product": "CC(=O)Oc1c[c]c(-c2ccccc2)cc1 + [H]", "bond_dissociation_enthalpy_kcal_per_mol": 112.7}
{"substituent": "benzyl", "molecule": "CC(=O)Oc1ccc(Cc2ccccc2)cc1", "product": "CC(=O)Oc1c[c]c(Cc2ccccc2)cc1 + [H]", "bond_dissociation_enthalpy_kcal_per_mol": 112.8}
{"substituent": "H", "molecule": "CC(=O)Oc1ccccc1", "product": "CC(=O)Oc1c[c]ccc1 + [H]", "bond_dissociation_enthalpy_kcal_per_mol": 112.9}
{"substituent": "4-pyridyl", "molecule": "CC(=O)Oc1ccc(-c2ccncc2)cc1", "product": "CC(=O)Oc1c[c]c(-c2ccncc2)cc1 + [H]", "bond_dissociation_enthalpy_kcal_per_mol": 112.9}
{"substituent": "hydroxymethyl", "molecule": "CC(=O)Oc1ccc(CO)cc1", "product": "CC(=O)Oc1c[c]c(CO)cc1 + [H]", "bond_dissociation_enthalpy_kcal_per_mol": 112.9}
{"substituent": "mercapto", "molecule": "CC(=O)Oc1ccc(S)cc1", "product": "CC(=O)Oc1c[c]c(S)cc1 + [H]", "bond_dissociation_enthalpy_kcal_per_mol": 113.0}
{"substituent": "oxiranyl", "molecule": "CC(=O)Oc1ccc(C2CO2)cc1", "product": "CC(=O)Oc1c[c]c(C2CO2)cc1 + [H]", "bond_dissociation_enthalpy_kcal_per_mol": 113.1}
{"substituent": "acetoxy", "molecule": "CC(=O)Oc1ccc(OC(C)=O)cc1", "product": "CC(=O)Oc1[c]cc(OC(C)=O)cc1 + [H]", "bond_dissociation_enthalpy_kcal_per_mol": 113.9}
{"substituent": "bromo", "molecule": "CC(=O)Oc1ccc(Br)cc1", "product": "CC(=O)Oc1c[c]c(Br)cc1 + [H]", "bond_dissociation_enthalpy_kcal_per_mol": 114.2}
{"substituent": "cyano", "molecule": "CC(=O)Oc1ccc(C#N)cc1", "product": "CC(=O)Oc1c[c]c(C#N)cc1 + [H]", "bond_dissociation_enthalpy_kcal_per_mol": 114.4}

Deprotonation enthalpy

{"substituent": "methylsulfonyl", "molecule": "CS(=O)(=O)CNS(=O)(=O)CC#N", "product": "CS(=O)(=O)CNS(=O)(=O)[CH-]C#N", "deprotonation_enthalpy_kcal_per_mol": 327.1}
{"substituent": "carbamoyl", "molecule": "N#CCS(=O)(=O)NCC(N)=O", "product": "N#C[CH-]S(=O)(=O)NCC(N)=O", "deprotonation_enthalpy_kcal_per_mol": 330.9}
{"substituent": "trifluoromethyl", "molecule": "N#CCS(=O)(=O)NCC(F)(F)F", "product": "N#C[CH-]S(=O)(=O)NCC(F)(F)F", "deprotonation_enthalpy_kcal_per_mol": 331.1}
{"substituent": "bromo", "molecule": "N#CCS(=O)(=O)NCBr", "product": "N#C[CH-]S(=O)(=O)NCBr", "deprotonation_enthalpy_kcal_per_mol": 331.9}
{"substituent": "hydroxy", "molecule": "N#CCS(=O)(=O)NCO", "product": "N#C[CH-]S(=O)(=O)NCO", "deprotonation_enthalpy_kcal_per_mol": 332.8}
{"substituent": "mercapto", "molecule": "N#CCS(=O)(=O)NCS", "product": "N#C[CH-]S(=O)(=O)NCS", "deprotonation_enthalpy_kcal_per_mol": 333.5}
{"substituent": "acetoxy", "molecule": "CC(=O)OCNS(=O)(=O)CC#N", "product": "CC(=O)OCNS(=O)(=O)[CH-]C#N", "deprotonation_enthalpy_kcal_per_mol": 334.7}
{"substituent": "methylthio", "molecule": "CSCNS(=O)(=O)CC#N", "product": "CSCNS(=O)(=O)[CH-]C#N", "deprotonation_enthalpy_kcal_per_mol": 335.5}
{"substituent": "vinyl", "molecule": "C=CCNS(=O)(=O)CC#N", "product": "C=CCNS(=O)(=O)[CH-]C#N", "deprotonation_enthalpy_kcal_per_mol": 337.1}
{"substituent": "phenyl", "molecule": "N#CCS(=O)(=O)NCc1ccccc1", "product": "N#C[CH-]S(=O)(=O)NCc1ccccc1", "deprotonation_enthalpy_kcal_per_mol": 337.1}
{"substituent": "aminomethyl", "molecule": "N#CCS(=O)(=O)NCCN", "product": "N#C[CH-]S(=O)(=O)NCCN", "deprotonation_enthalpy_kcal_per_mol": 338.8}
{"substituent": "dimethylamino", "molecule": "CN(C)CNS(=O)(=O)CC#N", "product": "CN(C)CNS(=O)(=O)[CH-]C#N", "deprotonation_enthalpy_kcal_per_mol": 339.9}

Proton affinity

{"substituent": "mercapto", "molecule": "NCCC(=O)NCS", "product": "NCCC(=[OH+])NCS", "proton_affinity_kcal_per_mol": 222.5}
{"substituent": "acetoxy", "molecule": "CC(=O)OCNC(=O)CCN", "product": "CC(=O)OCNC(=[OH+])CCN", "proton_affinity_kcal_per_mol": 225.4}
{"substituent": "methoxycarbonyl", "molecule": "COC(=O)CNC(=O)CCN", "product": "COC(=O)CNC(=[OH+])CCN", "proton_affinity_kcal_per_mol": 225.6}
{"substituent": "methoxy", "molecule": "COCNC(=O)CCN", "product": "COCNC(=[OH+])CCN", "proton_affinity_kcal_per_mol": 227.0}
{"substituent": "methylthio", "molecule": "CSCNC(=O)CCN", "product": "CSCNC(=[OH+])CCN", "proton_affinity_kcal_per_mol": 227.6}
{"substituent": "isopropyl", "molecule": "CC(C)CNC(=O)CCN", "product": "CC(C)CNC(=[OH+])CCN", "proton_affinity_kcal_per_mol": 229.6}
{"substituent": "amino", "molecule": "NCCC(=O)NCN", "product": "NCCC(=[OH+])NCN", "proton_affinity_kcal_per_mol": 230.0}
{"substituent": "dimethylamino", "molecule": "CN(C)CNC(=O)CCN", "product": "CN(C)CNC(=[OH+])CCN", "proton_affinity_kcal_per_mol": 230.3}
{"substituent": "vinyl", "molecule": "C=CCNC(=O)CCN", "product": "C=CCNC(=[OH+])CCN", "proton_affinity_kcal_per_mol": 230.4}
{"substituent": "acetamido", "molecule": "CC(=O)NCNC(=O)CCN", "product": "CC(=O)NCNC(=[OH+])CCN", "proton_affinity_kcal_per_mol": 232.1}
{"substituent": "hydroxymethyl", "molecule": "NCCC(=O)NCCO", "product": "NCCC(=[OH+])NCCO", "proton_affinity_kcal_per_mol": 232.6}
{"substituent": "aminomethyl", "molecule": "NCCNC(=O)CCN", "product": "NCCNC(=[OH+])CCN", "proton_affinity_kcal_per_mol": 236.3}